One bond to hydrogen stretched or pressed: calculated positions (Å) and forces (eV/Å, ±0.009); atoms in the order of the SMILES, hydrogens last

| molecule | bond | relaxed length (Å) | length (Å) | force on H, away from its neighbour (eV/Å) | energy above the relaxed shape (eV) |
| --- | --- | --- | --- | --- | --- |
| CC(=O)NN[C@H](C(N)=O)C(=O)O | C1–H14 | 1.087 | 1.000 | 3.791 | 0.151 |
| CN(C)COP(=O)(O)O | C1–H10 | 1.097 | 1.206 | -2.491 | 0.151 |

# CC(=O)NN[C@H](C(N)=O)C(=O)O

C1: at (2.648, 1.553, 0.840); force (-2.096, 0.096, 2.921)
C2: at (1.211, 1.614, 0.404); force (-0.030, 0.023, 0.053)
O3: at (0.795, 2.469, -0.365); force (0.017, -0.018, 0.003)
N4: at (0.412, 0.648, 0.917); force (-0.036, -0.015, 0.000)
N5: at (-0.957, 0.676, 0.649); force (0.002, 0.020, 0.020)
C6: at (-1.416, -0.409, -0.189); force (-0.004, -0.014, 0.001)
C7: at (-0.933, -1.787, 0.313); force (0.003, -0.012, -0.010)
N8: at (-1.120, -2.822, -0.516); force (0.017, 0.008, 0.044)
O9: at (-0.467, -1.881, 1.440); force (-0.006, 0.001, -0.016)
C10: at (-1.178, -0.149, -1.683); force (-0.001, -0.006, -0.005)
O11: at (-1.460, -0.996, -2.500); force (-0.003, 0.000, 0.007)
O12: at (-0.729, 1.032, -2.038); force (0.001, 0.001, -0.008)
H13: at (2.875, 2.465, 1.388); force (-0.038, -0.010, 0.055)
H14: at (3.228, 1.528, 0.026); force (2.202, -0.091, -3.084)
H15: at (2.861, 0.693, 1.470); force (-0.032, 0.010, 0.051)
H16: at (0.763, -0.126, 1.460); force (0.004, -0.003, 0.007)
H17: at (-1.451, 0.674, 1.529); force (0.007, 0.001, -0.016)
H18: at (-2.506, -0.427, -0.099); force (0.003, -0.002, 0.001)
H19: at (-0.788, -3.723, -0.223); force (-0.010, 0.009, -0.009)
H20: at (-1.382, -2.635, -1.473); force (0.000, -0.001, -0.019)
H21: at (-0.456, 1.604, -1.281); force (0.002, 0.001, 0.006)

# CN(C)COP(=O)(O)O

C1: at (-1.740, -0.874, 0.344); force (-1.570, 0.663, -1.348)
N2: at (-0.464, -0.630, -0.326); force (-0.227, 0.006, 0.008)
C3: at (-0.398, -1.325, -1.605); force (0.003, -0.039, -0.022)
C4: at (-0.240, 0.795, -0.509); force (0.035, 0.017, 0.037)
O5: at (0.017, 1.417, 0.738); force (-0.010, -0.017, -0.013)
P6: at (1.401, 1.127, 1.488); force (0.001, 0.069, 0.031)
O7: at (1.471, 1.790, 2.774); force (0.001, -0.024, -0.025)
O8: at (1.534, -0.426, 1.444); force (-0.007, -0.027, -0.011)
O9: at (2.512, 1.605, 0.452); force (0.009, 0.010, 0.003)
H10: at (-2.667, -0.524, -0.343); force (1.903, -0.729, 1.433)
H11: at (-1.766, -0.326, 1.281); force (-0.073, 0.060, -0.039)
H12: at (-1.837, -1.936, 0.554); force (-0.074, 0.011, -0.074)
H13: at (-0.527, -2.392, -1.438); force (-0.002, 0.021, -0.002)
H14: at (-1.179, -0.987, -2.298); force (0.004, 0.010, 0.023)
H15: at (0.576, -1.160, -2.063); force (0.007, -0.006, 0.002)
H16: at (-1.120, 1.298, -0.917); force (-0.025, -0.009, -0.010)
H17: at (0.608, 0.928, -1.181); force (0.015, 0.004, -0.011)
H18: at (0.859, -0.799, 0.816); force (0.015, -0.007, 0.019)
H19: at (2.877, 2.450, 0.729); force (-0.006, -0.013, -0.003)